Reaction enthalpies from bond strengths (computed, isolated molecules, 298.15 K, bond dissociation enthalpies in kJ/mol, ±2 kJ/mol):

C=CCC(C)(C)C=O + N (ammonia) -> CC(C)(C=O)CN + C=C (ethylene)
Broken: C-C in C=CCC(C)(C)C=O 418.8, N-H in N (ammonia) 448.6
Formed: C-N in CC(C)(C=O)CN 361.7, C-H in C=C (ethylene) 462.1
ΔH = 867.4 - 823.8 = 43.6 kJ/mol